## Reaction enthalpies from bond strengths (calculated, gas phase, 298.15 K, bond dissociation enthalpies in kJ/mol, machine-learned potential, ±2 kJ/mol)

CSc1ncc(NC(C)=O)cn1 + Cl -> CSc1ncc(Cl)cn1 + CC(N)=O
Broken: C-N in CSc1ncc(NC(C)=O)cn1 462, Cl-H in Cl 431
Formed: C-Cl in CSc1ncc(Cl)cn1 407, N-H in CC(N)=O 467
ΔH = 893 - 874 = 19 kJ/mol

COS(=O)(=O)OCC(C)C + [H][H] -> CCCOS(=O)(=O)OC + C
Broken: C-C in COS(=O)(=O)OCC(C)C 375, H-H in [H][H] 435
Formed: C-H in CCCOS(=O)(=O)OC 418, C-H in C 438
ΔH = 810 - 856 = -46 kJ/mol